Calculated bond dissociation enthalpies (gas phase, 298.15 K, from a machine-learned potential, ±0.03 eV):

COC(=O)c1cc2ccc(C(C)(C)C)cc2o1:

bond	radicals formed	bond dissociation enthalpy (eV)
C-H	COC(=O)c1[c]c2ccc(C(C)(C)C)cc2o1 + [H]	5.240
C-H	COC(=O)c1cc2ccc(C(C)(C)C)[c]c2o1 + [H]	4.943
C-H	COC(=O)c1cc2[c]cc(C(C)(C)C)cc2o1 + [H]	4.917
C-C	CO[C]=O + CC(C)(C)c1ccc2c[c]oc2c1	4.904
C-H	COC(=O)c1cc2c[c]c(C(C)(C)C)cc2o1 + [H]	4.855
C-H	[CH2]C(C)(C)c1ccc2cc(C(=O)OC)oc2c1 + [H]	4.424
C-O	C[O] + CC(C)(C)c1ccc2cc([C]=O)oc2c1	4.323
C-H	[CH2]OC(=O)c1cc2ccc(C(C)(C)C)cc2o1 + [H]	4.301
C-C	COC(=O)c1cc2cc[c]cc2o1 + C[C](C)C	4.290
C-O	[CH3] + CC(C)(C)c1ccc2cc(C([O])=O)oc2c1	3.841
C-C	COC(=O)c1cc2ccc([C](C)C)cc2o1 + [CH3]	3.254

CN(C)c1nc(COC2COCc3nsc(F)c32)c(CF)n1C:

bond	radicals formed	bond dissociation enthalpy (eV)
C-F	CN(C)c1nc(COC2COCc3ns[c]c32)c(CF)n1C + [F]	5.323
C-C	CN(C)c1nc(COC2COCc3nsc(F)c32)[c]n1C + [CH2]F	4.878
C-C	CN(C)c1n[c]c(CF)n1C + [CH2]OC1COCc2nsc(F)c21	4.662
C-N	C[N]C + Cn1[c]nc(COC2COCc3nsc(F)c32)c1CF	4.467
C-F	[CH2]c1c(COC2COCc3nsc(F)c32)nc(N(C)C)n1C + [F]	4.169
C-H	CN(C)c1nc(COC2[CH]OCc3nsc(F)c32)c(CF)n1C + [H]	4.136
C-H	[CH2]n1c(N(C)C)nc(COC2COCc3nsc(F)c32)c1CF + [H]	4.126
C-H	[CH2]N(C)c1nc(COC2COCc3nsc(F)c32)c(CF)n1C + [H]	4.073
C-H	CN(C)c1nc(COC2COCc3nsc(F)c32)c([CH]F)n1C + [H]	3.850
C-H	CN(C)c1nc([CH]OC2COCc3nsc(F)c32)c(CF)n1C + [H]	3.812
C-H	CN(C)c1nc(CO[C]2COCc3nsc(F)c32)c(CF)n1C + [H]	3.759
C-H	CN(C)c1nc(COC2CO[CH]c3nsc(F)c32)c(CF)n1C + [H]	3.615
C-O	CN(C)c1nc(C[O])c(CF)n1C + Fc1snc2c1[CH]COC2	3.326
C-O	[CH2]c1nc(N(C)C)n(C)c1CF + [O]C1COCc2nsc(F)c21	3.318
C-N	[CH3] + C[N]c1nc(COC2COCc3nsc(F)c32)c(CF)n1C	2.817
C-N	CN(C)C1=NC(COC2COCc3nsc(F)c32)=C(CF)[N]1 + [CH3]	2.572

N#Cc1ccc(N(C(=O)O)C2CO2)cc1:

bond	radicals formed	bond dissociation enthalpy (eV)
C-C	[C]#N + O=C(O)N(c1cc[c]cc1)C1CO1	5.731
C-H	N#Cc1[c]cc(N(C(=O)O)C2CO2)cc1 + [H]	4.973
C-H	N#Cc1c[c]c(N(C(=O)O)C2CO2)cc1 + [H]	4.913
O-H	N#Cc1ccc(N(C([O])=O)C2CO2)cc1 + [H]	4.704
C-O	N#Cc1ccc(N([C]=O)C2CO2)cc1 + [OH]	4.616
C-H	N#Cc1ccc(N(C(=O)O)C2[CH]O2)cc1 + [H]	4.454
C-N	N#Cc1cc[c]cc1 + O=C(O)[N]C1CO1	4.437
C-H	N#Cc1ccc(N([C]2CO2)C(=O)O)cc1 + [H]	4.414
C-N	N#Cc1ccc([N]C(=O)O)cc1 + [CH]1CO1	3.711
C-N	N#Cc1ccc([N]C2CO2)cc1 + O=[C]O	3.601

CC(C)C1CCOC1:

bond	radicals formed	bond dissociation enthalpy (eV)
C-H	[CH2]C(C)C1CCOC1 + [H]	4.422
C-H	CC(C)C1[CH]COC1 + [H]	4.258
C-H	C[C](C)C1CCOC1 + [H]	4.220
C-H	CC(C)[C]1CCOC1 + [H]	4.208
C-H	CC(C)C1[CH]OCC1 + [H]	4.043
C-H	CC(C)C1C[CH]OC1 + [H]	4.041
C-C	[CH3] + C[CH]C1CCOC1	3.831
C-C	C[CH]C + [CH]1CCOC1	3.717